**Enthalpies of homolysis, computed (gas phase, 298.15 K, machine-learned potential, ±0.5 kcal/mol)**

ON1CCN(S)CC1:

{"bond": "N-S", "radicals_formed": "ON1CC[N]CC1 + sulfanyl radical ([SH])", "enthalpy_of_homolysis_kcal_per_mol": 62.6}
{"bond": "N-O", "radicals_formed": "hydroxyl radical ([OH]) + SN1CC[N]CC1", "enthalpy_of_homolysis_kcal_per_mol": 63.5}
{"bond": "S-H", "radicals_formed": "ON1CCN([S])CC1 + hydrogen atom ([H])", "enthalpy_of_homolysis_kcal_per_mol": 71.0}
{"bond": "O-H", "radicals_formed": "[O]N1CCN(S)CC1 + hydrogen atom ([H])", "enthalpy_of_homolysis_kcal_per_mol": 75.5}
{"bond": "C-H", "radicals_formed": "ON1C[CH]N(S)CC1 + hydrogen atom ([H])", "enthalpy_of_homolysis_kcal_per_mol": 94.7}
{"bond": "C-H", "radicals_formed": "ON1[CH]CN(S)CC1 + hydrogen atom ([H])", "enthalpy_of_homolysis_kcal_per_mol": 96.4}

O=C(O)c1c[nH]c2cc(O)ccc12:

{"bond": "O-H", "radicals_formed": "[O]c1ccc2c(C(=O)O)c[nH]c2c1 + hydrogen atom ([H])", "enthalpy_of_homolysis_kcal_per_mol": 84.4}
{"bond": "N-H", "radicals_formed": "O=C(O)C1=C[N]c2cc(O)ccc21 + hydrogen atom ([H])", "enthalpy_of_homolysis_kcal_per_mol": 92.0}
{"bond": "C-O", "radicals_formed": "O=[C]c1c[nH]c2cc(O)ccc12 + hydroxyl radical ([OH])", "enthalpy_of_homolysis_kcal_per_mol": 108.9}
{"bond": "O-H", "radicals_formed": "[O]C(=O)c1c[nH]c2cc(O)ccc12 + hydrogen atom ([H])", "enthalpy_of_homolysis_kcal_per_mol": 109.8}
{"bond": "C-O", "radicals_formed": "O=C(O)c1c[nH]c2c[c]ccc12 + hydroxyl radical ([OH])", "enthalpy_of_homolysis_kcal_per_mol": 111.2}
{"bond": "C-H", "radicals_formed": "O=C(O)c1c[nH]c2cc(O)[c]cc12 + hydrogen atom ([H])", "enthalpy_of_homolysis_kcal_per_mol": 113.5}
{"bond": "C-H", "radicals_formed": "O=C(O)c1c[nH]c2cc(O)c[c]c12 + hydrogen atom ([H])", "enthalpy_of_homolysis_kcal_per_mol": 114.9}
{"bond": "C-H", "radicals_formed": "O=C(O)c1c[nH]c2[c]c(O)ccc12 + hydrogen atom ([H])", "enthalpy_of_homolysis_kcal_per_mol": 115.2}
{"bond": "C-C", "radicals_formed": "O=[C]O + Oc1ccc2[c]c[nH]c2c1", "enthalpy_of_homolysis_kcal_per_mol": 117.0}
{"bond": "C-H", "radicals_formed": "O=C(O)c1[c][nH]c2cc(O)ccc12 + hydrogen atom ([H])", "enthalpy_of_homolysis_kcal_per_mol": 120.5}